# Calculated tautomeric equilibria (isolated molecules, 298.15 K, machine-learned potential, ±2 kJ/mol)

tautomer A: tautomer B, ΔH (A to B) (kJ/mol), ΔG (A to B) (kJ/mol)
CC(=O)NC1C(=O)N=C(O)C1S: CC(=O)NC1C(=O)NC(=O)C1S, -62.1, -63.9
CC(=O)NC1C(O)=NC(O)=C1S: CC(=O)NC1C(=O)NC(=O)C1S, -112.2, -113.2
CC(O)=Nc1c(O)[nH]c(O)c1S: CC(=O)NC1C(=O)NC(=O)C1S, -171.5, -172.3
C=C(O)NC1C(=S)C(O)N=C1O: CC(=O)NC1C(=O)NC(=O)C1S, -260.8, -264.3
C=C(O)OC1C(=O)N=C(O)C1CF: CC(=O)OC1C(=O)NC(=O)C1CF, -170.8, -176.2
CC(=O)OC1C(=O)NC(O)=C1CF: CC(=O)OC1C(=O)NC(=O)C1CF, -89.4, -87.8
C=C(O)OC1=C(O)N=C(O)C1CF: CC(=O)OC1C(=O)NC(=O)C1CF, -261.1, -261.4
CC(=O)Oc1c(O)[nH]c(O)c1CF: CC(=O)OC1C(=O)NC(=O)C1CF, -143.2, -140.6
CC(=O)OC1C(=O)NC(=O)C1=[N+]([O-])O: CC(=O)OC1C(=O)NC(=O)C1[N+](=O)[O-], -28.3, -28.7
CC(=O)OC1C(=O)N=C(O)C1=[N+]([O-])O: CC(=O)OC1C(=O)NC(=O)C1[N+](=O)[O-], -102.6, -103.0
C=C(O)OC1C(O)=NC(=O)C1=[N+]([O-])O: CC(=O)OC1C(=O)NC(=O)C1[N+](=O)[O-], -196.4, -202.4
CC(=O)OC1=C(O)NC(=O)C1[N+](=O)[O-]: CC(=O)OC1C(=O)NC(=O)C1[N+](=O)[O-], -86.7, -84.0
CC(=O)OC1=C(C2C=CNC=C2)C(=O)N=C1O: CC(=O)OC1C(=O)NC(=O)C1c1ccncc1, -202.1, -198.8
CC(=O)OC1=C(O)N=C(O)C1=C1C=CNC=C1: CC(=O)OC1C(=O)NC(=O)C1c1ccncc1, -167.9, -166.6
CC(=O)OC1C(=O)N=C(O)C1=C1C=CNC=C1: CC(=O)OC1C(=O)NC(=O)C1c1ccncc1, -100.4, -99.6
CC(=O)OC1C(=O)NC(=O)C1=C1C=CNC=C1: CC(=O)OC1C(=O)NC(=O)C1c1ccncc1, -27.7, -26.5
CC(C)(C)C1C(O)=NC(O)=C1C1CC1: CC(C)(C)C1C(=O)NC(=O)C1C1CC1, -138.2, -137.3
CC(C)(C)C1C(O)=NC(=O)C1C1CC1: CC(C)(C)C1C(=O)NC(=O)C1C1CC1, -69.3, -70.4
CC(C)(C)C1=C(O)NC(=O)C1C1CC1: CC(C)(C)C1C(=O)NC(=O)C1C1CC1, -106.2, -105.9
CC(C)(C)C1C(=O)NC(O)=C1C1CC1: CC(C)(C)C1C(=O)NC(=O)C1C1CC1, -92.3, -91.1
CC(C)(C)C1=C(O)NC(=O)C1: CC(C)(C)C1CC(=O)NC1=O, -101.8, -99.7
CC(C)(C)C1=C(O)N=C(O)C1: CC(C)(C)C1CC(=O)NC1=O, -137.6, -137.0
CC(C)(C)C1CC(=O)N=C1O: CC(C)(C)C1CC(=O)NC1=O, -70.3, -70.5
CC(C)(C)C1C=C(O)N=C1O: CC(C)(C)C1CC(=O)NC1=O, -137.9, -137.8
CC(C)c1cc(O)[nH]c1O: CC(C)C1CC(=O)NC1=O, -159.1, -152.4
CC(C)C1CC(=O)N=C1O: CC(C)C1CC(=O)NC1=O, -68.6, -69.0
CC(C)C1=C(O)NC(=O)C1: CC(C)C1CC(=O)NC1=O, -101.9, -97.9
CC(C)C1C=C(O)N=C1O: CC(C)C1CC(=O)NC1=O, -138.9, -138.5
CC1=C(O)N=C(O)C1: CC1CC(=O)NC1=O, -133.6, -133.0
CC1=C(O)NC(=O)C1: CC1CC(=O)NC1=O, -99.4, -96.2
CC1C=C(O)NC1=O: CC1CC(=O)NC1=O, -101.6, -100.6
CC1CC(=O)N=C1O: CC1CC(=O)NC1=O, -68.6, -69.1
CCc1c(O)[nH]c(O)c1C(F)F: CCC1C(=O)NC(=O)C1C(F)F, -144.8, -139.2
CCC1C(=O)NC(O)=C1C(F)F: CCC1C(=O)NC(=O)C1C(F)F, -88.5, -86.9
CCC1C(O)=NC(O)=C1C(F)F: CCC1C(=O)NC(=O)C1C(F)F, -128.4, -126.7
CCC1=C(O)N=C(O)C1C(F)F: CCC1C(=O)NC(=O)C1C(F)F, -140.9, -138.4
CCC1C(=O)NC(O)=C1C(N)=O: CCC1C(=O)NC(=O)C1C(N)=O, -46.8, -45.8
CCC1=C(O)N=C(O)C1C(=N)O: CCC1C(=O)NC(=O)C1C(N)=O, -201.4, -198.6
CCC1C(O)=NC(O)=C1C(=N)O: CCC1C(=O)NC(=O)C1C(N)=O, -157.5, -158.9
CCC1C(O)=NC(=O)C1C(N)=O: CCC1C(=O)NC(=O)C1C(N)=O, -63.1, -63.6
CN(C)C1C(O)=NC(O)=C1N: CN(C)C1C(=O)NC(=O)C1N, -130.7, -129.4
CN(C)C1=C(O)NC(=O)C1N: CN(C)C1C(=O)NC(=O)C1N, -87.3, -85.4
CN(C)C1C(=O)NC(O)=C1N: CN(C)C1C(=O)NC(=O)C1N, -83.4, -81.3
CN(C)C1C(=O)N=C(O)C1N: CN(C)C1C(=O)NC(=O)C1N, -70.8, -71.3
COC(O)=C1C(O)=NC(=O)C1=C(O)O: COC(=O)C1C(=O)NC(=O)C1C(=O)O, -152.5, -156.3
COC(=O)C1C(=O)N=C(O)C1=C(O)O: COC(=O)C1C(=O)NC(=O)C1C(=O)O, -123.6, -126.0
COC(O)=C1C(=O)N=C(O)C1C(=O)O: COC(=O)C1C(=O)NC(=O)C1C(=O)O, -111.3, -111.7
COC(=O)C1=C(O)N=C(O)C1C(=O)O: COC(=O)C1C(=O)NC(=O)C1C(=O)O, -86.2, -90.7